Computed enthalpies of isomers of C7H14O3 (isolated molecules, 298.15 K, ±1.9 kJ/mol)

isomer: relative enthalpy (kJ/mol)
- CC(C)C[C@H](CO)C(=O)O: 0.0
- CCCOC(=O)[C@H](O)CC: 29.1
- CC(=O)CC[C@H](O)[C@H](C)O: 51.5
- COCC(C)(C)OC(C)=O: 64.4
- CC(=O)CCOCCCO: 118.9
- OCC[C@H]1CCCOCO1: 140.3
- CO[C@H]1COCC[C@@H](O)C1: 166.8
- COCC(CC=O)COC: 196.3
- C=C[C@](O)(CCOC)OC: 198.4
- COC[C@](O)(OC)C1CC1: 223.5
- OCCOCOCC1CC1: 239.2
- CO[C@H]1CCC[C@@H](OO)C1: 338.6